Geometry and vibrations (calculated, gas phase, Å, at the energy minimum):

NS(=O)(=O)[C@H](CCO)S(=O)(=O)c1nn[nH]n1, C4H9N5O5S2:

Harmonic vibrations (cm^-1): 41, 57, 61, 82, 103, 150, 166, 180, 198, 204, 239, 263, 275, 276, 309, 351, 395, 411, 429, 479, 500, 505, 561, 568, 627, 632, 650, 707, 731, 757, 817, 867, 912, 936, 1028, 1052, 1055, 1094, 1103, 1109, 1122, 1169, 1180, 1191, 1203, 1220, 1255, 1269, 1331, 1333, 1377, 1389, 1406, 1419, 1421, 1423, 1482, 1511, 1518, 1574, 3061, 3065, 3075, 3108, 3127, 3518, 3643, 3647, 3808
Zero-point energy: 111.1 kcal/mol
Entropy at 298.15 K (vibrations below 60 cm^-1 counted as 60): 527.6 J/(mol K)
Rotational constants (GHz): 0.733, 0.350, 0.327

25
C4H9N5O5S2
O 0.194 -0.393 3.288
O -2.333 -1.108 -0.810
N -2.017 3.163 -1.525
H 3.204 -0.921 -0.235
C -0.185 -0.271 0.411
H 0.230 -2.408 3.103
N 2.232 -0.922 -0.508
O 1.299 1.409 -0.890
C 0.521 -1.534 2.523
C -1.405 1.144 -1.649
S -1.080 -0.510 -1.134
N -1.623 2.830 -2.741
S 1.453 0.379 0.084
H 1.595 -1.589 2.348
H -0.697 0.533 0.946
H 2.065 -1.065 -1.496
N -1.887 2.080 -0.806
N -1.224 1.581 -2.882
O -0.205 -1.112 -2.090
H 0.816 0.296 3.039
H -1.625 3.489 -3.502
H 0.141 -2.397 0.587
H -1.295 -1.769 1.398
C -0.241 -1.580 1.199
O 2.069 0.674 1.341

COC[C@@H]1C=C[C@H](Br)C=C1, C8H11BrO:

Harmonic vibrations (cm^-1): 23, 83, 98, 135, 186, 215, 234, 270, 333, 390, 473, 488, 572, 583, 680, 758, 801, 849, 914, 954, 984, 998, 1004, 1024, 1063, 1108, 1132, 1170, 1174, 1186, 1189, 1222, 1231, 1255, 1306, 1364, 1388, 1413, 1429, 1446, 1481, 1500, 1512, 1527, 1679, 1724, 2974, 2998, 3006, 3024, 3055, 3105, 3142, 3160, 3179, 3190, 3198
Zero-point energy: 109.5 kcal/mol
Entropy at 298.15 K (vibrations below 60 cm^-1 counted as 60): 428.2 J/(mol K)
Rotational constants (GHz): 1.865, 0.424, 0.397

21
C8H11BrO
H 1.263 -2.512 -2.132
C -1.318 0.365 -0.242
H 1.085 -1.716 -3.712
H 2.484 -1.342 -2.681
Br -1.542 -1.107 3.307
H 0.904 -1.195 -0.191
C 0.110 0.812 -0.242
H -3.078 -0.099 0.808
C -2.055 0.246 0.864
C 1.017 -0.285 -0.793
H 1.584 1.635 1.184
C -1.529 0.564 2.214
H 0.213 1.660 -0.929
H -2.215 1.188 2.781
H -1.746 0.115 -1.203
H 2.066 0.032 -0.735
C 0.583 1.226 1.115
O 0.658 -0.531 -2.132
H 0.250 1.415 3.182
C 1.416 -1.581 -2.686
C -0.149 1.110 2.224

O=S(=O)(c1cc(F)c2cn[nH]c2c1)c1nnc[nH]1, C9H6FN5O2S:

Harmonic vibrations (cm^-1): 19, 37, 42, 123, 142, 171, 196, 224, 248, 270, 288, 310, 342, 358, 427, 460, 512, 532, 556, 583, 600, 606, 652, 667, 672, 686, 713, 760, 790, 855, 867, 871, 878, 928, 952, 964, 1011, 1040, 1086, 1098, 1106, 1132, 1177, 1219, 1221, 1231, 1323, 1332, 1336, 1393, 1399, 1411, 1436, 1461, 1489, 1498, 1521, 1540, 1631, 1673, 3223, 3225, 3272, 3284, 3647, 3686
Zero-point energy: 100.6 kcal/mol
Entropy at 298.15 K (vibrations below 60 cm^-1 counted as 60): 497.5 J/(mol K)
Rotational constants (GHz): 0.711, 0.241, 0.234

24
C9H6FN5O2S
H -1.091 4.405 2.620
N -1.278 2.274 2.414
O -2.885 -0.594 0.754
C 0.943 -0.897 0.872
C -1.525 1.549 1.292
C -0.338 -0.726 0.302
N 0.567 -1.533 -3.163
C 0.470 -1.276 -1.833
S -1.649 -0.207 1.346
C -0.618 -0.905 -1.036
H 3.604 -2.061 -2.485
C 1.975 -1.265 0.051
O -1.329 -0.531 2.706
F 3.199 -1.449 0.552
H 1.097 -0.765 1.932
H -1.616 -0.759 -1.420
N -1.635 2.320 0.244
N 1.820 -1.865 -3.536
C -1.255 3.558 1.979
C 1.767 -1.462 -1.319
H -0.155 -1.494 -3.857
H -1.161 1.900 3.340
C 2.555 -1.829 -2.441
N -1.461 3.613 0.685

N[C@]1(CO)CCCO[C@]1(F)C[C@@H](B(O)O)c1cnnnc1, C11H18BFN4O4:

Harmonic vibrations (cm^-1): 20, 33, 40, 72, 85, 94, 109, 139, 158, 176, 196, 202, 211, 228, 275, 293, 306, 310, 318, 354, 369, 380, 397, 420, 432, 440, 471, 508, 523, 531, 557, 583, 599, 624, 656, 673, 689, 719, 739, 790, 857, 874, 882, 894, 913, 926, 941, 952, 959, 986, 999, 1012, 1021, 1029, 1042, 1062, 1077, 1080, 1086, 1092, 1103, 1127, 1161, 1202, 1204, 1206, 1222, 1240, 1250, 1262, 1290, 1300, 1311, 1320, 1338, 1357, 1368, 1389, 1392, 1395, 1406, 1415, 1421, 1430, 1458, 1482, 1490, 1496, 1515, 1519, 1559, 1612, 1666, 3034, 3042, 3048, 3051, 3054, 3078, 3090, 3098, 3108, 3127, 3128, 3166, 3200, 3513, 3601, 3844, 3864, 3886
Zero-point energy: 197.6 kcal/mol
Entropy at 298.15 K (vibrations below 60 cm^-1 counted as 60): 602.8 J/(mol K)
Rotational constants (GHz): 0.562, 0.206, 0.183

39
C11H18BFN4O4
C 0.431 2.645 1.197
C 0.094 0.151 1.156
B -1.151 1.711 -0.546
H -3.091 -1.390 -1.310
H 0.638 -3.410 -1.953
H -1.878 -3.423 -2.259
H -0.233 -3.715 -0.440
H 0.992 1.378 -0.367
H 0.322 -0.274 -1.999
H 0.800 4.006 -0.444
N 1.080 -0.867 -1.685
H 0.206 1.798 3.179
H -1.143 -1.892 -2.715
N 0.965 4.977 1.346
C -1.345 -2.554 -1.872
O -1.005 1.703 -1.904
F -0.590 -2.061 1.368
H -1.825 1.930 -2.349
H 2.480 -2.863 -0.636
H 3.600 -1.462 0.720
O -1.515 -0.764 -0.234
C 0.734 3.881 0.631
N 0.635 3.791 3.288
C 1.932 -2.254 0.086
H -0.676 0.242 1.925
H 1.832 -0.272 -1.368
O 2.727 -1.142 0.491
H 1.660 -2.870 0.944
O -2.351 2.106 -0.037
H -2.544 -2.540 -0.079
C -0.319 -1.094 0.388
H 1.044 -0.038 1.651
C -2.216 -1.849 -0.857
N 0.905 4.920 2.672
C 0.673 -1.756 -0.606
C 0.159 1.441 0.333
H -2.396 2.107 0.919
C 0.405 2.675 2.580
C -0.036 -2.973 -1.217

N[C@]1(CO)CCCO[C@@]1(F)C[C@H](B(O)O)c1cnnnc1, C11H18BFN4O4:

Harmonic vibrations (cm^-1): 14, 15, 38, 46, 62, 79, 92, 136, 153, 161, 179, 188, 203, 220, 231, 271, 303, 322, 335, 348, 365, 372, 383, 427, 439, 474, 493, 504, 530, 540, 555, 575, 588, 608, 642, 673, 692, 725, 786, 810, 836, 844, 863, 876, 907, 927, 940, 952, 957, 976, 980, 1006, 1022, 1028, 1031, 1068, 1075, 1082, 1091, 1098, 1109, 1138, 1170, 1192, 1206, 1208, 1223, 1234, 1247, 1263, 1280, 1308, 1312, 1325, 1356, 1358, 1366, 1383, 1394, 1397, 1399, 1421, 1424, 1443, 1453, 1486, 1493, 1500, 1513, 1520, 1569, 1612, 1646, 3038, 3048, 3048, 3054, 3056, 3062, 3089, 3097, 3103, 3120, 3132, 3177, 3181, 3517, 3609, 3854, 3871, 3877
Zero-point energy: 197.3 kcal/mol
Entropy at 298.15 K (vibrations below 60 cm^-1 counted as 60): 614.3 J/(mol K)
Rotational constants (GHz): 0.439, 0.240, 0.195

39
C11H18BFN4O4
H -2.623 1.183 -0.996
H -4.224 -0.633 -0.647
H 0.728 3.891 0.159
N -0.267 -2.323 -2.165
H -3.228 -1.332 0.619
C -2.534 0.559 -0.105
C -0.924 -1.683 -1.040
N 0.153 3.319 3.304
H 0.672 -2.603 -1.917
H -1.116 -2.096 1.073
C 1.047 1.967 1.084
H 0.632 -3.834 0.751
H 1.647 -0.679 -1.076
C 0.681 3.303 1.067
N 0.500 2.047 3.410
H -2.813 -2.565 -1.517
B 3.166 1.327 -0.059
C -0.392 -0.256 -0.735
C -2.416 -1.560 -1.378
C -3.194 -0.784 -0.323
H -0.222 -1.692 -2.954
C -0.763 -2.599 0.172
H 1.282 1.852 -1.007
F -0.498 0.450 -1.949
N 0.243 3.953 2.147
H 4.700 2.510 -0.127
H -1.374 -3.485 -0.008
O -1.147 0.402 0.216
H -2.956 1.095 0.741
C 1.576 1.261 -0.136
O 3.963 0.249 0.191
O 0.606 -2.975 0.328
H -2.498 -1.048 -2.338
C 1.061 -0.171 -0.308
C 0.935 1.386 2.337
H 1.187 0.349 2.518
O 3.746 2.541 -0.229
H 1.177 -0.749 0.607
H 3.486 -0.576 0.291

N[C@]1(CO)CCCO[C@@]1(F)C[C@@H](B(O)O)c1cnnnc1, C11H18BFN4O4:

Harmonic vibrations (cm^-1): 19, 31, 50, 54, 80, 99, 108, 144, 155, 172, 190, 195, 219, 234, 267, 284, 292, 326, 341, 355, 371, 378, 404, 427, 472, 491, 493, 514, 538, 550, 560, 573, 605, 611, 652, 672, 687, 746, 765, 791, 834, 868, 878, 894, 923, 929, 945, 950, 961, 983, 999, 1007, 1009, 1015, 1035, 1066, 1077, 1090, 1093, 1100, 1122, 1133, 1156, 1193, 1200, 1213, 1222, 1241, 1251, 1267, 1280, 1287, 1305, 1325, 1356, 1373, 1382, 1386, 1390, 1394, 1415, 1421, 1424, 1439, 1454, 1487, 1490, 1498, 1519, 1522, 1566, 1612, 1653, 2983, 3037, 3042, 3050, 3052, 3075, 3083, 3100, 3107, 3132, 3139, 3170, 3200, 3490, 3579, 3726, 3859, 3897
Zero-point energy: 197.7 kcal/mol
Entropy at 298.15 K (vibrations below 60 cm^-1 counted as 60): 602.9 J/(mol K)
Rotational constants (GHz): 0.545, 0.200, 0.178

39
C11H18BFN4O4
C 0.199 2.091 -0.531
H 1.308 -0.492 -0.203
H 1.023 3.748 0.323
H 1.433 2.764 -2.148
N 1.439 -3.598 3.768
O 2.502 1.398 -1.029
C -1.725 2.117 -2.183
F -1.272 1.133 1.037
H 2.265 -2.685 0.225
N 2.527 -4.042 3.166
C -0.390 0.767 -0.006
H -1.614 3.221 -0.343
O -2.132 -2.677 -0.163
O -0.003 -2.723 -1.136
H -2.659 0.156 -2.264
C 0.601 -2.795 3.108
H -0.518 3.820 -1.584
C 0.807 -2.393 1.799
H -2.578 2.692 -2.543
N 0.852 2.783 0.582
B -0.822 -2.293 -0.139
H -0.473 -3.237 -1.795
H 0.235 2.802 1.384
O -1.125 0.105 -0.971
C 1.286 1.831 -1.590
H 0.957 1.067 -2.293
H -2.643 -2.337 0.571
C -0.148 -1.494 1.066
H -2.948 1.052 -0.763
H 2.561 1.842 -0.173
C -0.941 2.913 -1.146
C -2.215 0.837 -1.544
H 1.129 0.240 1.384
H -1.101 1.881 -3.046
C 0.585 -0.236 0.569
N 2.803 -3.702 1.916
H -0.915 -1.184 1.781
H -0.265 -2.469 3.671
C 1.974 -2.903 1.243